Distorted molecules: calculated positions (pm) and forces (nN, ±0.014); atoms in the order of the SMILES, hydrogens last

## CC(=O)Nc1ccc(OC(F)(F)F)s1

Energy above the relaxed shape: 180 zJ

20
positions, forces
C -415.9 -74.7 -41.1 0.832 2.418 -4.475
C -266.2 -55.0 -70.3 -2.702 -0.680 2.899
O -223.3 -71.9 -180.6 1.877 0.346 -1.929
N -191.8 -23.7 41.6 5.620 0.595 -6.062
C -45.3 0.2 34.8 -7.382 -1.855 -2.185
C 30.5 21.1 141.0 0.942 0.660 0.077
C 164.1 42.4 98.2 1.173 -0.342 3.631
C 179.2 25.6 -30.9 1.265 0.090 -5.115
O 293.8 35.1 -111.3 -1.691 -1.579 -0.571
C 412.6 63.2 -53.8 -0.744 0.087 -7.476
F 453.1 -19.8 30.3 2.228 -5.073 3.542
F 503.7 66.6 -161.1 -2.183 0.405 3.135
F 402.9 174.5 4.6 1.150 6.014 1.904
S 32.0 -6.7 -120.4 1.048 0.292 1.462
H -470.0 13.9 -91.6 1.186 -2.207 1.392
H -447.4 -166.4 -93.6 0.050 0.632 1.018
H -429.3 -70.7 62.1 -1.344 -0.472 2.557
H -233.3 -25.6 127.1 -1.875 0.085 4.219
H -10.2 23.2 238.8 0.126 0.182 1.215
H 247.6 55.5 162.9 0.425 0.404 0.761

Bond to hydrogen, length, relaxed length, force on H away from its neighbour:
C1–H15 115.4 108.7 -2.859
C1–H16 110.3 108.7 -1.025
C1–H17 104.1 108.9 2.689
N4–H18 95.1 100.4 4.612
C6–H19 106.0 108.0 1.077
C7–H20 106.4 107.7 0.846

## C#C[C@@H]1C=C1c1ccc(OC)cc1

Energy above the relaxed shape: 432 zJ

23
positions, forces
C -289.6 18.2 364.0 0.395 1.315 1.644
C -278.4 -35.5 256.2 -0.632 3.607 8.202
C -285.7 -100.1 141.2 0.745 -5.551 -7.882
C -222.4 -242.9 112.4 -2.231 1.477 1.670
C -162.4 -142.1 70.0 7.143 4.232 -3.847
C -32.8 -84.0 4.7 -17.135 9.893 6.934
C -41.5 62.7 -12.4 3.776 -6.383 -0.233
C 66.6 115.1 -71.6 3.504 2.743 -2.874
C 174.9 36.2 -126.2 1.702 -3.177 0.290
O 288.8 81.3 -193.3 -2.617 1.875 0.636
C 292.1 222.8 -213.9 -1.242 0.258 4.042
C 178.0 -102.5 -110.2 -10.649 5.243 3.838
C 50.8 -157.5 -47.0 17.002 -8.880 -7.088
H -291.2 73.7 458.2 0.038 -0.998 -1.614
H -368.1 -84.9 76.9 -1.572 0.999 -0.537
H -226.9 -340.1 138.7 -0.430 -4.367 1.157
H -122.7 116.6 20.4 -2.486 1.696 1.277
H 76.9 222.4 -88.7 -0.528 -0.352 0.233
H 381.3 241.1 -265.6 1.927 0.631 -0.983
H 291.9 275.1 -111.3 0.380 -0.938 -2.384
H 207.6 263.1 -268.9 -0.309 -0.477 -0.369
H 248.9 -161.1 -147.4 4.550 -3.674 -2.307
H 60.6 -266.7 -37.3 -1.331 0.834 0.198

Bond to hydrogen, length, relaxed length, force on H away from its neighbour:
C1–H14 109.3 106.2 -1.898
C3–H15 105.6 108.6 1.697
C4–H16 100.8 107.3 4.532
C7–H17 102.8 108.2 3.259
C8–H18 109.1 107.8 -0.432
C11–H19 104.7 108.5 2.237
C11–H20 115.2 109.1 -2.551
C11–H21 108.6 109.1 0.250
C12–H22 99.2 108.1 6.286
C13–H23 110.1 108.0 -0.928

## O=CN(CBr)Cc1cccs1

Energy above the relaxed shape: 527 zJ

19
positions, forces
O 316.8 -133.4 -102.9 -0.450 -0.200 -0.060
C 275.8 -19.9 -91.6 -1.295 -1.452 -0.109
N 139.2 10.1 -70.9 6.817 7.418 -0.470
C 110.4 164.7 -61.7 -3.030 -7.977 -3.753
Br 40.4 215.6 -253.5 0.718 -0.038 2.404
C 43.6 -89.7 -91.3 -8.085 10.420 6.578
C -66.0 -58.5 23.5 0.719 -5.214 3.042
C -202.5 -40.5 18.3 1.060 4.766 -1.122
C -267.9 -12.1 145.4 13.014 -6.512 0.454
C -191.3 -55.6 254.5 2.794 1.311 -13.138
S -30.6 -105.2 195.9 -1.296 1.616 -1.234
H 351.3 59.6 -98.1 -1.177 0.995 0.439
H 199.1 218.9 -45.9 1.240 0.846 0.534
H 24.7 168.8 4.4 0.249 1.265 -0.002
H -23.5 -73.0 -166.6 -1.320 0.502 -4.944
H 82.8 -176.7 -88.3 4.100 -9.433 0.475
H -242.4 3.4 -75.5 -0.210 -1.216 0.911
H -358.1 13.5 140.7 -11.722 3.567 0.604
H -206.4 -68.4 348.3 -2.127 -0.665 9.390

Bond to hydrogen, length, relaxed length, force on H away from its neighbour:
C2–H12 109.8 110.0 -0.115
C4–H13 105.1 108.3 1.562
C4–H14 108.3 108.4 -0.150
C6–H15 102.2 109.2 4.590
C6–H16 95.5 108.7 10.294
C8–H17 111.0 108.1 -1.175
C9–H18 93.9 107.9 12.205
C10–H19 95.9 107.7 9.611